## Enthalpies of isomers, calculated (isolated molecules, 298.15 K)

### C5H7FOS (±0.8 kJ/mol)

isomer	relative enthalpy (kJ/mol)
C[S@](=O)/C=C\C=C\F	10.8
C[S@](=O)/C=C\C=C/F	7.9
C[S@](=O)/C=C/C=C\F	1.3
C[S@](=O)/C=C/C=C/F	0.0

### C5H5F3N2O2S (±2 kJ/mol)

isomer	relative enthalpy (kJ/mol)
CS(=O)(=O)c1nc[nH]c1C(F)(F)F	22.3
CS(=O)(=O)c1nc(C(F)(F)F)c[nH]1	7.6
FC(F)(F)OCCOc1ncsn1	0.0

### C9H17N3SSi (±1 kJ/mol)

isomer	relative enthalpy (kJ/mol)
C[Si](C)(C)[C@H]1Cc2sncc2N[C@H]1N	0.1
C[Si](C)(C)[C@H]1Cc2sncc2N[C@@H]1N	0.0